**Calculated geometry (gas phase, Å, at the energy minimum)**

26
C11H10F3NS
C -0.240 -0.415 1.211
F -0.487 4.855 -2.397
C -0.578 2.230 -1.462
H 3.057 -5.693 0.387
C 0.323 -1.515 0.679
C 2.254 -5.648 -0.343
H 1.451 -6.324 -0.067
H -1.064 1.835 2.342
H -0.520 -0.443 2.260
C -1.173 3.175 0.677
N 1.083 -3.814 1.103
C -1.302 4.620 -1.363
H -0.443 2.347 -2.527
H -1.493 4.017 1.272
S 1.633 -3.975 -0.483
H -0.019 0.174 -1.468
C -0.502 0.848 0.523
H 2.638 -5.917 -1.326
C -0.994 3.316 -0.692
H 0.209 -2.677 2.510
H 0.638 -1.536 -0.357
F -1.192 5.654 -0.523
C -0.335 1.008 -0.859
F -2.554 4.642 -1.846
C 0.539 -2.708 1.474
C -0.930 1.945 1.275
SMILES: CS/N=C\C=C\c1ccc(C(F)(F)F)cc1